**Isomers, computed (isolated molecules, 298.15 K)**

C11H20N2OS (±0.2 kcal/mol)

isomer: relative enthalpy (kcal/mol)
- C1CN[C@H]2CCC[C@@]2(O[C@@H]2NCCS2)C1: 0.0
- C1CN[C@H]2CCC[C@@]2(O[C@H]2NCCS2)C1: 1.0
- C1CN[C@H]2CCC[C@]2(O[C@@H]2NCCS2)C1: 2.9
- C1CN[C@H]2CCC[C@]2(O[C@H]2NCCS2)C1: 3.1

C8H10O4 (±0.2 kcal/mol)

- CC(=O)[C@H](O)/C=C/C(=O)[C@@H]1CO1: 0.0
- CC(=O)[C@H](O)/C=C/C(=O)[C@H]1CO1: 0.2
- CC(=O)[C@H](O)/C=C\C(=O)[C@@H]1CO1: 0.3
- CC(=O)[C@H](O)/C=C\C(=O)[C@H]1CO1: 0.8

C16H18N4OS2 (±1 kcal/mol)

- CS[C@H]1c2ncsc2CC[C@@H]1/N=C(/NC(C)=O)c1cccnc1: 0.0
- c1cn(CO[C@@H]2CC[C@H](Sc3cnc4scnc4c3)CC2)cn1: 9.8
- OCCc1cccc(/C=N/[C@H]2CCCS2)c1/N=N/c1ccns1: 53.1

C9H21ClSi (±0.5 kcal/mol)

- CC(C)(C)[C@H](Cl)C[Si](C)(C)C: 0.0
- CC(C)[C@H](Cl)CC[Si](C)(C)C: 1.5